Isomers (computed, gas phase, 298.15 K):

**C12H20O3 (±0.2 kcal/mol)**

isomer	enthalpy above the lowest of these (kcal/mol)
COC(=O)[C@H]1CC[C@@H]2OCCCC[C@@H]2C1	3.5
COC(=O)[C@H]1CC[C@H]2OCCCC[C@H]2C1	0.6
COC(=O)[C@H]1CC[C@@H]2OCCCC[C@H]2C1	0.0
COC(=O)[C@H]1CC[C@H]2OCCCC[C@@H]2C1	0.0

**C8H14N2O (±0.2 kcal/mol)**

isomer	enthalpy above the lowest of these (kcal/mol)
C1C[C@H]2C[C@H]3NCO[C@@H]3[C@@H]2N1	37.9
C1C[C@H]2C[C@H]3NCO[C@@H]3[C@H]2N1	14.3
C1C[C@H]2C[C@H]3NCO[C@H]3[C@@H]2N1	7.7
C1C[C@H]2C[C@H]3NCO[C@H]3[C@H]2N1	0.0

**C12H9F3O (±0.3 kcal/mol)**

isomer	enthalpy above the lowest of these (kcal/mol)
C=C/C=C(\C=O)c1ccc(C(F)(F)F)cc1	2.6
C=C/C=C(/C=O)c1ccc(C(F)(F)F)cc1	0.0

**C4H6 (±0.2 kcal/mol)**

isomer	enthalpy above the lowest of these (kcal/mol)
CC1=CC1	31.2
ethylacetylene (C#CCC)	13.5
C=C=CC	12.4
1,3-butadiene (C=CC=C)	0.0

**C9H12OSi (±0.5 kcal/mol)**

isomer	enthalpy above the lowest of these (kcal/mol)
C=C[SiH2]COc1ccccc1	32.0
O=C[SiH2]CCc1ccccc1	18.5
CC(=O)C[SiH2]c1ccccc1	0.0

**C6H7BrS2 (±0.4 kcal/mol)**

isomer	enthalpy above the lowest of these (kcal/mol)
BrCSCc1cccs1	0.6
S[C@H](Br)Cc1cccs1	0.0